Computed reaction energies (gas phase, 298.15 K, ±0.8 kcal/mol)

reaction	ΔH (kcal/mol)	Gibbs energy of reaction (kcal/mol)
C#Cc1ccc2ccc(S)nc2c1 + [H][H] -> C=Cc1ccc2ccc(S)nc2c1	-41.6	-32.7
C#Cc1ccc2ccc(S)nc2c1 + O[N+](=O)[O-] -> C#Cc1ccc2c([N+](=O)[O-])cc(S)nc2c1 + O	-24.1	-22.8
C#Cc1ccc2ccc(S)nc2c1 + ClCl -> C#Cc1cc(Cl)c2ccc(S)nc2c1 + Cl	-28.7	-28.2
C#Cc1ccc2ccc(S)nc2c1 + ClCl -> C#Cc1ccc2c(Cl)cc(S)nc2c1 + Cl	-28.9	-28.3
C#Cc1ccc2ccc(S)nc2c1 + O[N+](=O)[O-] -> C#Cc1ccc2cc([N+](=O)[O-])c(S)nc2c1 + O	-25.5	-23.6
C#Cc1ccc2ccc(S)nc2c1 + C -> C#C + Cc1ccc2ccc(S)nc2c1	7.3	6.8
O=C(c1ccc(Cl)cc1)C1CO1 + O[N+](=O)[O-] -> O=C(c1ccc(Cl)c([N+](=O)[O-])c1)C1CO1 + O	-21.1	-19.9
O=C(c1ccc(Cl)cc1)C1CO1 + O -> O=C(c1ccc(Cl)cc1)C(O)CO	-25.9	-14.8
O=C(c1ccc(Cl)cc1)C1CO1 + C#N -> N#CC(O)(c1ccc(Cl)cc1)C1CO1	-10.5	1.1
O=C(c1ccc(Cl)cc1)C1CO1 + [H][H] -> OC(c1ccc(Cl)cc1)C1CO1	-16.7	-7.7
O=C(c1ccc(Cl)cc1)C1CO1 + ClCl -> O=C(c1ccc(Cl)cc1)C1OC1Cl + Cl	-28.9	-27.9
O=C(c1ccc(Cl)cc1)C1CO1 + CO -> COC(O)(c1ccc(Cl)cc1)C1CO1	-11.9	1.5
O=C(c1ccc(Cl)cc1)C1CO1 + O[N+](=O)[O-] -> O=C(c1ccc(Cl)cc1[N+](=O)[O-])C1CO1 + O	-25.8	-23.8
O=C(c1ccc(Cl)cc1)C1CO1 + O -> OC(O)(c1ccc(Cl)cc1)C1CO1	-7.4	4.6